# Computed vibrations (isolated molecules, harmonic)

## O=C(O)OC(=O)n1cnnn1, C3H2N4O4

Vibrational wavenumbers, cm⁻¹: 63, 68, 106, 133, 178, 318, 347, 460, 571, 634, 642, 711, 740, 769, 805, 816, 882, 890, 928, 989, 1084, 1132, 1200, 1222, 1285, 1383, 1420, 1469, 1522, 1822, 1958, 3304, 3457
Zero-point energy: 47.6 kcal/mol
Entropy at 298.15 K (vibrations below 60 cm^-1 counted as 60): 396.5 J/(mol K)
Rotational constants (GHz): 3.308, 0.661, 0.551

## O=C(O)O[C@](Cl)([C@H]1CC[C@H](F)CO1)[C@H]1C[C@@H](Br)C[C@H]1F, C12H16BrClF2O4

Vibrational wavenumbers, cm⁻¹: 9, 34, 56, 62, 66, 85, 90, 95, 130, 171, 204, 211, 226, 237, 243, 248, 283, 303, 334, 364, 385, 426, 445, 455, 456, 479, 490, 552, 553, 582, 636, 653, 707, 749, 791, 792, 832, 844, 882, 906, 925, 944, 955, 986, 990, 1019, 1030, 1063, 1076, 1087, 1094, 1112, 1118, 1148, 1152, 1165, 1174, 1192, 1209, 1213, 1226, 1228, 1260, 1273, 1282, 1290, 1332, 1334, 1342, 1348, 1350, 1355, 1366, 1376, 1400, 1406, 1409, 1418, 1425, 1426, 1488, 1492, 1502, 1511, 1516, 1840, 2965, 3002, 3041, 3065, 3067, 3069, 3070, 3081, 3091, 3106, 3108, 3129, 3134, 3141, 3181, 3818
Zero-point energy: 177.2 kcal/mol
Entropy at 298.15 K (vibrations below 60 cm^-1 counted as 60): 608.6 J/(mol K)
Rotational constants (GHz): 0.427, 0.129, 0.116

## O=C(O)O[C@](Cl)([C@H]1CC[C@H](F)CO1)[C@@H]1C[C@H](Br)C[C@H]1F, C12H16BrClF2O4

Vibrational wavenumbers, cm⁻¹: 28, 36, 49, 60, 80, 92, 96, 105, 133, 158, 180, 209, 235, 264, 273, 284, 300, 308, 318, 360, 400, 414, 437, 456, 476, 495, 542, 547, 557, 567, 592, 656, 703, 735, 785, 796, 833, 865, 880, 912, 931, 938, 958, 991, 998, 1008, 1032, 1037, 1080, 1089, 1094, 1107, 1122, 1130, 1144, 1149, 1170, 1190, 1203, 1208, 1226, 1231, 1249, 1262, 1277, 1294, 1298, 1327, 1334, 1337, 1342, 1349, 1353, 1389, 1401, 1410, 1414, 1417, 1420, 1425, 1483, 1489, 1496, 1502, 1517, 1833, 3016, 3038, 3045, 3047, 3053, 3060, 3068, 3093, 3106, 3107, 3113, 3129, 3141, 3146, 3163, 3812
Zero-point energy: 177.3 kcal/mol
Entropy at 298.15 K (vibrations below 60 cm^-1 counted as 60): 601.8 J/(mol K)
Rotational constants (GHz): 0.339, 0.170, 0.161

## O=C(O)O[C@](Cl)([C@H]1CC[C@H](F)CO1)[C@@H]1C[C@H](Br)C[C@@H]1F, C12H16BrClF2O4

Vibrational wavenumbers, cm⁻¹: 24, 33, 45, 51, 74, 80, 91, 113, 123, 176, 182, 188, 220, 245, 249, 268, 293, 312, 322, 358, 380, 412, 429, 453, 474, 478, 494, 546, 555, 580, 646, 692, 740, 774, 790, 807, 834, 860, 874, 896, 920, 933, 936, 996, 1001, 1011, 1016, 1046, 1054, 1078, 1096, 1111, 1121, 1136, 1137, 1155, 1172, 1191, 1209, 1217, 1226, 1234, 1260, 1263, 1288, 1294, 1296, 1336, 1340, 1341, 1346, 1351, 1354, 1399, 1402, 1406, 1410, 1417, 1420, 1425, 1479, 1489, 1501, 1504, 1516, 1830, 3014, 3043, 3046, 3054, 3060, 3067, 3082, 3085, 3099, 3105, 3112, 3114, 3130, 3140, 3152, 3815
Zero-point energy: 177.2 kcal/mol
Entropy at 298.15 K (vibrations below 60 cm^-1 counted as 60): 608.2 J/(mol K)
Rotational constants (GHz): 0.298, 0.161, 0.130